**Deprotonation enthalpies, computed (gas phase, 298.15 K, ±0.02 eV)**

**COCNC(=O)C(N)Br**

ion formed          atom  deprotonation enthalpy (eV)
COC[N-]C(=O)C(N)Br  N     14.980

**COC(=O)COC(=O)CS(C)(=O)=O**

ion formed                      atom  deprotonation enthalpy (eV)
COC(=O)COC(=O)[CH-]S(C)(=O)=O   C     14.636
COC(=O)[CH-]OC(=O)CS(C)(=O)=O   C     15.379
[CH2-]S(=O)(=O)CC(=O)OCC(=O)OC  C     15.542

**COC(O)C(=O)OCNC(C)=O**

ion formed                 atom  deprotonation enthalpy (eV)
COC(O)C(=O)OC[N-]C(C)=O    N     14.901
COC([O-])C(=O)OCNC(C)=O    O     15.358
CO[C-](O)C(=O)OCNC(C)=O    C     15.793
[CH2-]C(=O)NCOC(=O)C(O)OC  C     15.843

**N#CCOCOCC(N)=O**

ion formed          atom  deprotonation enthalpy (eV)
N#CCOCOCC([NH-])=O  N     15.341
N#C[CH-]OCOCC(N)=O  C     15.594
N#CCOCO[CH-]C(N)=O  C     15.749